**Computed reaction enthalpies from bond strengths (isolated molecules, 298.15 K, bond dissociation enthalpies in kJ/mol, machine-learned potential, ±2 kJ/mol)**

CC(=O)OCC(=O)OCC(N)=O + N -> NN + CC(=O)OCC(=O)OCC=O; broken N-C in CC(=O)OCC(=O)OCC(N)=O 427.6, N-H in N 448.6; formed N-N in NN 273.5, C-H in CC(=O)OCC(=O)OCC=O 375.6; ΔH 876.2 - 649.1 = 227.1 kJ/mol

NC(C(=O)OCS)C1CC1 + S -> NS + O=C(CC1CC1)OCS; broken N-C in NC(C(=O)OCS)C1CC1 320.2, S-H in S 380.5; formed N-S in NS 278.6, C-H in O=C(CC1CC1)OCS 376.5; ΔH 700.7 - 655.1 = 45.6 kJ/mol

CC[N+](=O)[O-] + OO -> CC(O)[N+](=O)[O-] + O; broken C-H in CC[N+](=O)[O-] 400.5, O-O in OO 209.5; formed C-O in CC(O)[N+](=O)[O-] 397.1, H-O in O 496.4; ΔH 610.0 - 893.5 = -283.5 kJ/mol